Conformers (calculated, gas phase, atoms numbered as in the SMILES, hydrogens last, ±0.4 kJ/mol)

C=CCc1nccc(Br)n1:

conformer: shape, ΔE (kJ/mol)
1: C1-C2-C3-C4 117°; C2-C3-C4-N5 -108°, 0.0
2: C1-C2-C3-C4 -1°; C2-C3-C4-N5 -90°, 3.1

O=CN[C@H](C(=O)O)C(F)(F)F:

1: O1-C2-N3-C4 -7°; C2-N3-C4-C5 -134°; N3-C4-C5-O6 -13°; C4-C5-O7-H15 178°; N3-C4-C8-F9 -52°, 0.0
2: O1-C2-N3-C4 -2°; C2-N3-C4-C5 -125°; N3-C4-C5-O6 153°; C4-C5-O7-H15 -179°; N3-C4-C8-F9 -59°, 7.8
3: O1-C2-N3-C4 4°; C2-N3-C4-C5 -80°; N3-C4-C5-O6 -114°; C4-C5-O7-H15 -3°; N3-C4-C8-F9 180°; hydrogen bond O7-H···O1 1.81 Å, 8.6
4: O1-C2-N3-C4 -180°; C2-N3-C4-C5 -143°; N3-C4-C5-O6 -23°; C4-C5-O7-H15 178°; N3-C4-C8-F9 -58°, 12.4

COc1ccoc1N(C[C@]12CCS[C@H]1CCC[C@H]2O)C(N)=O:

1: C1-O2-C3-C4 2°; O6-C7-N8-C9 -125°; C7-N8-C9-C10 109°; N8-C9-C10-C11 1°; C17-C18-O19-H42 168°; C9 on C10 equatorial; C11 on C10 axial; S13 on C14 equatorial; O19 on C18 equatorial; hydrogen bond O19-H···O22 1.85 Å, 0.0
2: C1-O2-C3-C4 -160°; O6-C7-N8-C9 -107°; C7-N8-C9-C10 100°; N8-C9-C10-C11 -166°; C17-C18-O19-H42 -77°; C9 on C10 equatorial; C11 on C10 axial; S13 on C14 equatorial; O19 on C18 equatorial, 8.6
3: C1-O2-C3-C4 -153°; O6-C7-N8-C9 -107°; C7-N8-C9-C10 83°; N8-C9-C10-C11 -65°; C17-C18-O19-H42 -52°; C9 on C10 axial; C11 on C10 equatorial; S13 on C14 axial; O19 on C18 axial, 13.5
4: C1-O2-C3-C4 -15°; O6-C7-N8-C9 57°; C7-N8-C9-C10 83°; N8-C9-C10-C11 -59°; C17-C18-O19-H42 -53°, 23.2
5: C1-O2-C3-C4 46°; O6-C7-N8-C9 -41°; C7-N8-C9-C10 -95°; N8-C9-C10-C11 97°; C17-C18-O19-H42 -52°, 26.9